Calculated conformers (isolated molecules, atoms numbered as in the SMILES, hydrogens last, ±0.1 kcal/mol)

CN([C@@H]1CCNC[C@@H]1NO)[C@H]1CC[C@H]2CCC[C@H]21

{"conformer": "1", "shape": "C1-N2-C3-C4 48°; C7-C8-N9-O10 -54°; C8-N9-O10-H32 -77°; C1-N2-C11-C12 58°; N2 on C3 axial; N9 on C8 equatorial; hydrogen bond O10-H···N2 2.02 Å", "delta_e_kcal_per_mol": 0.00}
{"conformer": "2", "shape": "C1-N2-C3-C4 35°; C7-C8-N9-O10 157°; C8-N9-O10-H32 60°; C1-N2-C11-C12 53°; hydrogen bond O10-H···N2 1.95 Å", "delta_e_kcal_per_mol": 0.05}
{"conformer": "3", "shape": "C1-N2-C3-C4 34°; C7-C8-N9-O10 -63°; C8-N9-O10-H32 126°; C1-N2-C11-C12 52°", "delta_e_kcal_per_mol": 1.23}
{"conformer": "4", "shape": "C1-N2-C3-C4 53°; C7-C8-N9-O10 -60°; C8-N9-O10-H32 37°; C1-N2-C11-C12 -65°; N2 on C3 equatorial; N9 on C8 axial; hydrogen bond O10-H···N6 1.94 Å", "delta_e_kcal_per_mol": 1.23}
{"conformer": "5", "shape": "C1-N2-C3-C4 55°; C7-C8-N9-O10 -178°; C8-N9-O10-H32 61°; C1-N2-C11-C12 55°; hydrogen bond O10-H···N2 2.00 Å", "delta_e_kcal_per_mol": 2.50}

CN([C@@H]1CCNC[C@H]1NO)[C@H]1CC[C@@H]2CCC[C@@H]21

{"conformer": "1", "shape": "C1-N2-C3-C4 46°; C7-C8-N9-O10 -78°; C8-N9-O10-H32 125°; C1-N2-C11-C12 43°; N2 on C3 equatorial; N9 on C8 equatorial; hydrogen bond N9-H···N2 2.30 Å", "delta_e_kcal_per_mol": 0.00}
{"conformer": "2", "shape": "C1-N2-C3-C4 63°; C7-C8-N9-O10 -81°; C8-N9-O10-H32 124°; C1-N2-C11-C12 78°; N2 on C3 equatorial; N9 on C8 equatorial", "delta_e_kcal_per_mol": 1.13}
{"conformer": "3", "shape": "C1-N2-C3-C4 58°; C7-C8-N9-O10 -80°; C8-N9-O10-H32 125°; C1-N2-C11-C12 -43°; N2 on C3 equatorial; N9 on C8 equatorial; hydrogen bond N9-H···N2 2.28 Å", "delta_e_kcal_per_mol": 2.82}
{"conformer": "4", "shape": "C1-N2-C3-C4 50°; C7-C8-N9-O10 -174°; C8-N9-O10-H32 -37°; C1-N2-C11-C12 57°; hydrogen bond O10-H···N2 1.92 Å", "delta_e_kcal_per_mol": 3.96}
{"conformer": "5", "shape": "C1-N2-C3-C4 52°; C7-C8-N9-O10 -76°; C8-N9-O10-H32 127°; C1-N2-C11-C12 54°", "delta_e_kcal_per_mol": 4.66}

CN([C@@H]1CCNC[C@H]1NO)[C@H]1CC[C@H]2CCC[C@H]21

{"conformer": "1", "shape": "C1-N2-C3-C4 49°; C7-C8-N9-O10 72°; C8-N9-O10-H32 -45°; C1-N2-C11-C12 58°; hydrogen bond O10-H···N6 2.02 Å", "delta_e_kcal_per_mol": 0.00}
{"conformer": "2", "shape": "C1-N2-C3-C4 -82°; C7-C8-N9-O10 -62°; C8-N9-O10-H32 -124°; C1-N2-C11-C12 -179°", "delta_e_kcal_per_mol": 0.10}
{"conformer": "3", "shape": "C1-N2-C3-C4 71°; C7-C8-N9-O10 -73°; C8-N9-O10-H32 128°; C1-N2-C11-C12 -175°", "delta_e_kcal_per_mol": 0.28}
{"conformer": "4", "shape": "C1-N2-C3-C4 -143°; C7-C8-N9-O10 -75°; C8-N9-O10-H32 125°; C1-N2-C11-C12 -39°; N2 on C3 equatorial; N9 on C8 equatorial", "delta_e_kcal_per_mol": 0.71}
{"conformer": "5", "shape": "C1-N2-C3-C4 57°; C7-C8-N9-O10 -169°; C8-N9-O10-H32 -45°; C1-N2-C11-C12 63°; hydrogen bond O10-H···N2 1.92 Å", "delta_e_kcal_per_mol": 1.01}